**Computed isomers (isolated molecules, 298.15 K)**

**C6H7NOS2 (±1.9 kJ/mol)**

isomer: relative enthalpy (kJ/mol)
CSc1cscc1C(N)=O: 0
CSc1ccc(C(N)=O)s1: 8
CSc1nc(C(C)=O)cs1: 43
CSc1csc(C(C)=O)n1: 49
c1nc2c(s1)SCCCO2: 98
C[S@](=O)c1ncccc1S: 130
O/N=C(\S)Cc1cccs1: 196
O/N=C(\CS)c1cccs1: 201

**C8H14O2 (±0.8 kJ/mol)**

C=CO[C@H](C)/C=C/COC: 0
C=CO[C@H](C)/C=C\COC: 6

**C14H26N2OS (±1.2 kJ/mol)**

CC(C)(C)O[C@H]1CC[C@H](/N=N/[C@H]2CCCCS2)C1: 0
CC(C)(C)O[C@H]1CC[C@H](/N=N/[C@@H]2CCCCS2)C1: 6
CC(C)(C)O[C@H]1CC[C@@H](/N=N/[C@@H]2CCCCS2)C1: 9

**C11H23NO (±1 kJ/mol)**

CCO[C@H]1CCCC[C@H](N(C)C)C1: 0
CCO[C@H]1CCCC[C@@H](N(C)C)C1: 3

**C11H16N8O2 (±4 kJ/mol)**

CN(C)c1[nH]nc2c1[C@H](/N=N/c1cnco1)CN[C@]2(N)O: 0
C[C@H](C/C=N\O)n1c(CCO)cnc1/N=N/c1nnc[nH]1: 97

**C9H12O3 (±2 kJ/mol)**

CC(C)(C)c1ccc(C(=O)O)o1: 0
CC(C)(C)c1cocc1C(=O)O: 13
COC(=O)c1ccc(C(C)C)o1: 53
COC(=O)c1cocc1C(C)C: 59
CC(=O)Oc1cocc1C(C)C: 73
CC(C)c1cc(C=O)c(CO)o1: 96